One bond to hydrogen stretched or pressed: computed positions (Å) and forces (eV/Å, ±0.009); atoms in the order of the SMILES, hydrogens last

molecule	bond	relaxed length (Å)	length (Å)	force on H, away from its neighbour (eV/Å)	energy above the relaxed shape (eV)
CC[C@@H]1CC[C@H](CO)C1	C1–H11	1.090	1.308	-3.937	0.527
C=C(C)[C@@H]1C(=O)NC(=O)[C@@H]1C1CC1	C4–H19	1.088	1.306	-3.949	0.528
CP(C)[C@@H]1CC[C@H](C(F)(F)F)C1	C12–H25	1.087	1.000	3.749	0.150
CO[C@@](O)(C#N)Cc1ccc(N)cc1	C9–H21	1.083	1.191	-2.760	0.166
COCCOC(=N)CCC#N	C9–H23	1.089	1.306	-3.958	0.529
CC#C[C@@H]1C=C1[C@@H]1CO1	C8–H17	1.082	1.191	-2.748	0.166
C=C(C)CC(=O)/N=C\[N+](=O)[O-]	C3–H15	1.092	1.202	-2.617	0.160

CC[C@@H]1CC[C@H](CO)C1:

{"atoms": ["C", "C", "C", "C", "C", "C", "C", "O", "C", "H", "H", "H", "H", "H", "H", "H", "H", "H", "H", "H", "H", "H", "H", "H", "H"],
 "positions": [[0.421, -3.275, 0.44], [0.218, -1.908, 1.08], [-0.236, -0.848, 0.091], [0.785, -0.534, -1.014], [0.532, 0.934, -1.426], [-0.574, 1.458, -0.49], [-0.4, 2.924, -0.154], [-1.448, 3.442, 0.651], [-0.497, 0.521, 0.714], [-0.502, -3.624, -0.025], [1.343, -3.231, -0.487], [0.724, -4.017, 1.177], [-0.516, -1.988, 1.886], [1.152, -1.575, 1.542], [-1.168, -1.185, -0.378], [1.794, -0.645, -0.608], [0.706, -1.219, -1.856], [1.439, 1.528, -1.295], [0.242, 1.028, -2.472], [-1.549, 1.331, -0.965], [0.571, 3.068, 0.335], [-0.405, 3.526, -1.063], [-1.447, 2.962, 1.481], [0.361, 0.799, 1.341], [-1.391, 0.535, 1.339]],
 "forces": [[2.322, 0.171, -2.322], [0.193, 0.011, -0.203], [-0.029, 0.011, -0.003], [0.026, 0.006, -0.009], [-0.019, 0.015, -0.008], [0.033, 0.006, 0.014], [-0.009, 0.01, -0.022], [-0.001, -0.01, 0.041], [0.015, 0.008, 0.011], [0.147, 0.018, -0.157], [-2.776, -0.168, 2.787], [0.166, -0.003, -0.127], [-0.03, -0.061, 0.002], [-0.005, 0.002, 0.015], [0.006, 0.003, 0.003], [-0.006, -0.004, 0.0], [-0.003, 0.006, 0.008], [-0.01, -0.009, -0.002], [0.006, -0.004, 0.014], [-0.015, -0.005, -0.008], [0.004, 0.002, -0.005], [0.002, -0.014, 0.013], [-0.004, 0.013, -0.029], [-0.015, -0.002, -0.005], [0.005, -0.001, -0.007]]}

C=C(C)[C@@H]1C(=O)NC(=O)[C@@H]1C1CC1:

{"atoms": ["C", "C", "C", "C", "C", "O", "N", "C", "O", "C", "C", "C", "C", "H", "H", "H", "H", "H", "H", "H", "H", "H", "H", "H", "H", "H"],
 "positions": [[1.383, -0.776, -2.136], [0.857, 0.203, -1.398], [1.677, 1.353, -0.889], [-0.612, 0.186, -1.048], [-1.216, 1.564, -1.3], [-1.43, 2.092, -2.36], [-1.431, 2.149, -0.063], [-1.154, 1.327, 1.019], [-1.161, 1.676, 2.17], [-0.898, -0.064, 0.454], [0.1, -0.875, 1.222], [-0.36, -1.624, 2.437], [-0.012, -2.374, 1.18], [0.774, -1.585, -2.513], [2.436, -0.784, -2.382], [1.572, 1.485, 0.189], [1.359, 2.286, -1.359], [2.731, 1.202, -1.112], [-1.219, -0.686, -1.807], [-1.728, 3.106, 0.041], [-1.868, -0.569, 0.526], [1.104, -0.474, 1.259], [-1.402, -1.537, 2.707], [0.318, -1.688, 3.273], [-0.822, -2.795, 0.603], [0.901, -2.946, 1.164]],
 "forces": [[0.031, 0.035, 0.016], [-0.123, -0.249, -0.165], [-0.028, 0.03, 0.0], [-1.593, -2.303, -1.924], [-0.098, -0.148, -0.122], [0.003, 0.056, -0.019], [0.019, -0.046, 0.005], [0.008, -0.015, -0.065], [-0.001, 0.01, 0.042], [-0.051, -0.1, -0.069], [0.032, 0.005, -0.012], [-0.012, -0.006, -0.019], [-0.037, 0.034, 0.017], [0.004, 0.026, 0.008], [0.008, -0.002, 0.006], [0.002, 0.007, 0.019], [0.005, 0.004, 0.006], [-0.015, -0.01, -0.004], [1.824, 2.668, 2.27], [-0.004, 0.019, -0.006], [0.004, 0.012, 0.012], [-0.019, -0.009, 0.001], [0.013, -0.004, -0.002], [-0.001, 0.0, 0.001], [0.0, 0.003, 0.001], [0.028, -0.016, 0.001]]}

CP(C)[C@@H]1CC[C@H](C(F)(F)F)C1:

{"atoms": ["C", "P", "C", "C", "C", "C", "C", "C", "F", "F", "F", "C", "H", "H", "H", "H", "H", "H", "H", "H", "H", "H", "H", "H", "H", "H"],
 "positions": [[0.441, 0.096, -2.988], [-0.959, -0.131, -1.821], [-1.399, -1.867, -2.235], [-0.02, -0.433, -0.266], [-0.951, -0.847, 0.906], [-0.618, 0.096, 2.075], [0.778, 0.62, 1.74], [1.156, 1.859, 2.502], [2.377, 2.295, 2.157], [1.179, 1.638, 3.824], [0.306, 2.871, 2.289], [0.722, 0.819, 0.227], [0.934, 1.048, -2.796], [0.058, 0.12, -4.008], [1.174, -0.709, -2.906], [-1.845, -1.899, -3.228], [-2.137, -2.239, -1.526], [-0.525, -2.521, -2.218], [0.709, -1.228, -0.447], [-2.005, -0.766, 0.635], [-0.769, -1.885, 1.178], [-1.313, 0.935, 2.09], [-0.664, -0.395, 3.044], [1.532, -0.131, 1.988], [1.625, 0.925, -0.19], [0.138, 1.718, 0.008]],
 "forces": [[0.002, 0.002, 0.009], [-0.012, -0.022, 0.007], [0.011, 0.031, -0.003], [-0.062, 0.027, 0.055], [0.009, -0.004, -0.005], [0.007, -0.025, -0.005], [-0.055, -0.003, 0.029], [0.014, -0.007, -0.002], [-0.009, -0.004, -0.004], [0.001, -0.003, 0.009], [-0.004, 0.015, -0.004], [-3.225, -0.346, 1.459], [0.0, -0.004, -0.001], [0.003, 0.001, -0.011], [0.0, 0.002, 0.004], [-0.008, -0.006, -0.014], [-0.002, -0.01, 0.009], [0.003, -0.003, 0.003], [0.018, -0.009, -0.01], [-0.006, -0.001, -0.001], [-0.005, -0.005, 0.003], [-0.004, 0.009, 0.0], [-0.004, 0.002, 0.006], [0.005, 0.002, -0.008], [3.391, 0.368, -1.556], [-0.067, -0.009, 0.033]]}

CO[C@@](O)(C#N)Cc1ccc(N)cc1:

{"atoms": ["C", "O", "C", "O", "C", "N", "C", "C", "C", "C", "C", "N", "C", "C", "H", "H", "H", "H", "H", "H", "H", "H", "H", "H", "H", "H"],
 "positions": [[-2.475, 1.552, 1.946], [-1.993, 0.914, 0.767], [-1.836, -0.467, 0.879], [-0.98, -0.829, 1.922], [-3.146, -1.105, 1.192], [-4.184, -1.577, 1.376], [-1.336, -0.967, -0.483], [0.083, -0.544, -0.739], [1.141, -1.415, -0.486], [2.461, -1.029, -0.685], [2.757, 0.252, -1.153], [4.078, 0.669, -1.302], [1.7, 1.131, -1.41], [0.388, 0.738, -1.204], [-3.475, 1.194, 2.197], [-1.804, 1.379, 2.785], [-2.516, 2.611, 1.715], [-0.083, -0.643, 1.616], [-1.411, -2.054, -0.484], [-2.011, -0.579, -1.245], [0.911, -2.518, -0.1], [3.265, -1.724, -0.482], [4.207, 1.421, -1.958], [4.737, -0.075, -1.458], [1.914, 2.129, -1.769], [-0.415, 1.435, -1.4]],
 "forces": [[-0.006, -0.004, 0.007], [-0.006, 0.001, -0.001], [0.013, 0.009, 0.0], [-0.004, 0.003, -0.003], [0.007, -0.001, -0.007], [-0.013, -0.005, 0.004], [-0.008, -0.018, -0.014], [-0.079, -0.1, 0.026], [-0.479, -2.364, 0.828], [0.015, -0.072, 0.015], [-0.017, -0.005, 0.016], [-0.023, -0.03, 0.013], [0.023, 0.025, -0.011], [0.006, -0.027, 0.014], [0.009, 0.003, -0.004], [0.002, 0.001, -0.003], [0.0, 0.004, 0.004], [0.0, -0.007, 0.001], [0.012, 0.022, 0.001], [-0.001, 0.008, 0.009], [0.532, 2.558, -0.889], [0.009, -0.004, 0.004], [0.002, 0.011, -0.013], [0.001, 0.004, 0.001], [0.003, -0.001, -0.002], [0.003, -0.011, 0.002]]}

COCCOC(=N)CCC#N:

{"atoms": ["C", "O", "C", "C", "O", "C", "N", "C", "C", "C", "N", "H", "H", "H", "H", "H", "H", "H", "H", "H", "H", "H", "H"],
 "positions": [[1.812, -0.192, -2.292], [1.708, -0.529, -0.924], [0.744, -1.535, -0.718], [0.604, -1.768, 0.764], [0.181, -0.571, 1.425], [-1.115, -0.234, 1.3], [-1.981, -1.041, 0.845], [-1.3, 1.197, 1.724], [-0.44, 2.127, 0.857], [-0.796, 2.02, -0.558], [-1.092, 1.902, -1.669], [2.573, 0.579, -2.376], [0.863, 0.192, -2.673], [2.114, -1.06, -2.886], [1.054, -2.473, -1.194], [-0.219, -1.239, -1.147], [1.572, -1.995, 1.203], [-0.101, -2.572, 0.957], [-2.892, -0.598, 0.819], [-2.352, 1.466, 1.653], [-0.982, 1.307, 2.76], [0.609, 1.856, 0.959], [-0.588, 3.369, 1.233]],
 "forces": [[0.005, -0.014, 0.0], [0.001, 0.011, 0.004], [-0.024, -0.007, 0.001], [0.04, -0.015, -0.007], [-0.013, 0.017, 0.004], [0.012, -0.026, -0.053], [0.017, 0.027, 0.033], [-0.012, 0.193, 0.072], [-0.472, 3.208, 0.953], [0.011, 0.19, 0.191], [-0.005, -0.019, -0.044], [-0.003, 0.0, -0.001], [-0.003, 0.004, -0.001], [0.0, 0.006, -0.002], [0.004, -0.007, -0.002], [0.006, 0.008, 0.002], [-0.006, -0.003, -0.004], [-0.007, 0.002, 0.003], [0.004, 0.001, -0.01], [-0.004, -0.002, -0.006], [-0.01, -0.008, -0.018], [0.002, 0.185, 0.061], [0.459, -3.752, -1.175]]}

CC#C[C@@H]1C=C1[C@@H]1CO1:

{"atoms": ["C", "C", "C", "C", "C", "C", "C", "C", "O", "H", "H", "H", "H", "H", "H", "H", "H"],
 "positions": [[1.802, 1.962, 2.112], [0.727, 1.524, 1.227], [-0.171, 1.169, 0.501], [-1.239, 0.723, -0.372], [-2.289, -0.239, 0.134], [-1.406, -0.745, -0.664], [-0.757, -1.856, -1.339], [0.692, -1.804, -1.561], [-0.215, -1.567, -2.633], [1.438, 2.092, 3.13], [2.214, 2.911, 1.776], [2.609, 1.231, 2.133], [-1.516, 1.432, -1.146], [-3.119, -0.347, 0.806], [-1.242, -2.821, -1.263], [1.243, -2.733, -1.622], [1.287, -0.845, -1.182]],
 "forces": [[0.02, -0.021, 0.006], [-0.014, 0.003, -0.008], [0.002, -0.001, 0.008], [0.007, 0.024, -0.033], [-0.013, -0.008, 0.026], [-0.01, 0.012, -0.003], [0.021, 0.031, 0.051], [1.17, 2.15, 0.737], [0.112, -0.008, 0.049], [0.001, 0.003, -0.001], [-0.001, 0.004, -0.002], [-0.01, 0.013, 0.0], [0.009, -0.019, 0.019], [-0.001, 0.0, -0.006], [0.0, 0.0, 0.001], [0.071, 0.043, 0.008], [-1.365, -2.227, -0.854]]}

C=C(C)CC(=O)/N=C\[N+](=O)[O-]:

{"atoms": ["C", "C", "C", "C", "C", "O", "N", "C", "N", "O", "O", "H", "H", "H", "H", "H", "H", "H", "H"],
 "positions": [[-1.258, -0.455, 1.372], [-1.225, 0.171, 0.194], [-1.605, 1.612, 0.031], [-0.806, -0.555, -1.054], [0.608, -0.29, -1.541], [1.047, -0.698, -2.579], [1.376, 0.612, -0.752], [2.115, 0.31, 0.199], [2.291, -1.091, 0.702], [3.139, -1.226, 1.568], [1.586, -1.962, 0.226], [-0.991, -1.499, 1.461], [-1.561, 0.064, 2.271], [-0.787, 2.185, -0.408], [-2.544, 1.713, -0.712], [-1.872, 2.062, 0.984], [-0.853, -1.634, -0.913], [-1.46, -0.307, -1.891], [2.716, 1.001, 0.775]],
 "forces": [[-0.001, -0.001, 0.016], [-0.076, 0.026, -0.121], [-1.828, 0.15, -1.4], [0.038, -0.009, 0.031], [-0.022, 0.002, -0.016], [0.004, -0.004, 0.001], [-0.023, 0.001, -0.005], [0.02, 0.009, 0.006], [0.046, 0.018, 0.051], [-0.028, 0.002, -0.027], [-0.016, -0.021, -0.014], [0.004, 0.011, -0.005], [-0.01, 0.005, 0.012], [-0.07, 0.01, -0.082], [2.049, -0.212, 1.614], [-0.075, 0.007, -0.053], [-0.001, 0.001, 0.006], [-0.011, 0.012, -0.013], [0.001, -0.006, 0.0]]}